**Computed reaction enthalpies from bond strengths (isolated molecules, 298.15 K, bond dissociation enthalpies in kcal/mol, ±0.5 kcal/mol)**

C=CCOCC=CS + CCl → COCC=CS + C=CCCl
Broken: O-C in C=CCOCC=CS 71.4, C-Cl in CCl 83.6
Formed: O-C in COCC=CS 84.3, C-Cl in C=CCCl 69.4
ΔH = 155.0 - 153.7 = 1.3 kcal/mol